Computed conformers (gas phase, atoms numbered as in the SMILES, hydrogens last, ±0.4 kJ/mol)

C#C[C@@H]1[C@@H](C)[C@H](NC(C)=O)C[C@@H](C=C)C[C@]1(OC(F)(F)F)[N+](=O)[O-]:

conformer	shape	relative energy (kJ/mol)
1	C4-C6-N7-C8 150°; C6-N7-C8-C9 -180°; C11-C12-C13-C14 -118°; C15-C16-O17-C18 -47°; C16-O17-C18-F19 -161°	0.00
2	C4-C6-N7-C8 155°; C6-N7-C8-C9 179°; C11-C12-C13-C14 119°; C15-C16-O17-C18 -48°; C16-O17-C18-F19 -38°	2.24
3	C4-C6-N7-C8 150°; C6-N7-C8-C9 174°; C11-C12-C13-C14 -122°; C15-C16-O17-C18 -47°; C16-O17-C18-F19 83°	2.42
4	C4-C6-N7-C8 156°; C6-N7-C8-C9 176°; C11-C12-C13-C14 -123°; C15-C16-O17-C18 -48°; C16-O17-C18-F19 84°	2.63
5	C4-C6-N7-C8 -62°; C6-N7-C8-C9 -178°; C11-C12-C13-C14 6°; C15-C16-O17-C18 -52°; C16-O17-C18-F19 -158°	7.74

C#C[C@@H]1[C@@H](C)[C@H](NC(C)=O)C[C@H](C=C)C[C@]1(OC(F)(F)F)[N+](=O)[O-]:

conformer	shape	relative energy (kJ/mol)
1	C4-C6-N7-C8 158°; C6-N7-C8-C9 176°; C11-C12-C13-C14 -123°; C15-C16-O17-C18 -52°; C16-O17-C18-F19 -159°	0.00
2	C4-C6-N7-C8 104°; C6-N7-C8-C9 176°; C11-C12-C13-C14 117°; C15-C16-O17-C18 -38°; C16-O17-C18-F19 -41°	5.60
3	C4-C6-N7-C8 139°; C6-N7-C8-C9 176°; C11-C12-C13-C14 122°; C15-C16-O17-C18 -46°; C16-O17-C18-F19 -43°	6.87
4	C4-C6-N7-C8 152°; C6-N7-C8-C9 -175°; C11-C12-C13-C14 122°; C15-C16-O17-C18 -38°; C16-O17-C18-F19 -41°; hydrogen bond N7-H···O24 2.17 Å	11.45

C#C[C@@H]1[C@@H](C)[C@@]2(NN)N[C@@](O)([C@@H](O)C(C)C)C[C@@]12N(C)C:

conformer	shape	relative energy (kJ/mol)
1	C4-C6-N7-N8 -157°; C6-N7-N8-H29 -164°; N9-C10-O11-H32 -49°; N9-C10-C12-O13 167°; C10-C12-O13-H34 55°	0.00
2	C4-C6-N7-N8 -33°; C6-N7-N8-H29 -72°; N9-C10-O11-H32 -42°; N9-C10-C12-O13 47°; C10-C12-O13-H34 -36°; hydrogen bond O13-H···N9 2.09 Å	14.34
3	C4-C6-N7-N8 74°; C6-N7-N8-H29 -142°; N9-C10-O11-H32 -178°; N9-C10-C12-O13 61°; C10-C12-O13-H34 -46°; hydrogen bond O13-H···N9 2.29 Å	19.30
4	C4-C6-N7-N8 73°; C6-N7-N8-H29 -87°; N9-C10-O11-H32 42°; N9-C10-C12-O13 50°; C10-C12-O13-H34 -179°; hydrogen bond N9-H···O13 2.10 Å	22.08
5	C4-C6-N7-N8 -161°; C6-N7-N8-H29 75°; N9-C10-O11-H32 -47°; N9-C10-C12-O13 -175°; C10-C12-O13-H34 43°; hydrogen bond N8-H···N19 2.24 Å; hydrogen bond O13-H···O11 2.08 Å	23.35

C#C[C@@H]1[C@@H](C)[C@]2(NN)N[C@](O)([C@H](O)C(C)C)C[C@]12N(C)C:

conformer	shape	relative energy (kJ/mol)
1	C4-C6-N7-N8 -64°; C6-N7-N8-H29 -90°; N9-C10-O11-H32 39°; N9-C10-C12-O13 -62°; C10-C12-O13-H34 37°; hydrogen bond O13-H···N9 2.30 Å	0.00
2	C4-C6-N7-N8 -63°; C6-N7-N8-H29 -51°; N9-C10-O11-H32 31°; N9-C10-C12-O13 -44°; C10-C12-O13-H34 -65°; hydrogen bond N8-H···N9 2.28 Å; hydrogen bond N9-H···O13 2.16 Å	5.46
3	C4-C6-N7-N8 -68°; C6-N7-N8-H29 37°; N9-C10-O11-H32 -17°; N9-C10-C12-O13 -46°; C10-C12-O13-H34 -80°; hydrogen bond N9-H···O13 2.13 Å	7.65
4	C4-C6-N7-N8 -81°; C6-N7-N8-H29 168°; N9-C10-O11-H32 73°; N9-C10-C12-O13 -173°; C10-C12-O13-H34 -54°; hydrogen bond O11-H···N19 2.06 Å	8.77
5	C4-C6-N7-N8 -64°; C6-N7-N8-H29 -157°; N9-C10-O11-H32 30°; N9-C10-C12-O13 -47°; C10-C12-O13-H34 171°; hydrogen bond N8-H···N9 2.27 Å	9.42